## Calculated conformers of CC#C[C@H]1O[C@H]1P(C)C (isolated molecules, atoms numbered as in the SMILES, hydrogens last, machine-learned potential, ±0.1 kcal/mol)

conformer: shape; ΔE (kcal/mol)
- 1: O5-C6-P7-C8 -79°; 0.00
- 2: O5-C6-P7-C8 -88°; 0.31
- 3: O5-C6-P7-C8 130°; 2.30